# Deprotonation enthalpies (calculated, gas phase, 298.15 K, ±2 kJ/mol)

## CCc1nc(SC)c[nH]1

ion formed	atom	deprotonation enthalpy (kJ/mol)
CCc1nc(SC)c[n-]1	N	1435

## N=C(N)CCC(=O)O

ion formed	atom	deprotonation enthalpy (kJ/mol)
N=C(N)CCC(=O)[O-]	O	1397
N=C(N)C[CH-]C(=O)O	C	1490

## CSc1ccnc(OC(C)=O)c1

ion formed	atom	deprotonation enthalpy (kJ/mol)
[CH2-]C(=O)Oc1cc(SC)ccn1	C	1494

## CC(=O)NC=C(c1ccc(F)cc1)C1CC1

ion formed	atom	deprotonation enthalpy (kJ/mol)
CC(=O)[N-]C=C(c1ccc(F)cc1)C1CC1	N	1437
[CH2-]C(=O)NC=C(c1ccc(F)cc1)C1CC1	C	1511